Computed isomers (gas phase, 298.15 K):

**C9H10F3OP (±0.6 kcal/mol)**

isomer,relative enthalpy (kcal/mol)
CP(C)(=O)c1cccc(C(F)(F)F)c1,0.0
CP(C)c1cccc(OC(F)(F)F)c1,36.8
CP(C)c1ccc(OC(F)(F)F)cc1,37.0
CP(C)c1cccc(O)c1C(F)(F)F,38.5
COc1ccc(C[P@H]C(F)(F)F)cc1,56.2
COC[P@H]c1ccc(C(F)(F)F)cc1,56.8

**C13H11FN8O2 (±0.3 kcal/mol)**

isomer,relative enthalpy (kcal/mol)
NCc1c(F)cnc2c(/C=N/O)nc(C(=O)Nc3cn[nH]n3)cc12,0.0
NCc1c(F)cnc2c(/C=N\O)nc(C(=O)Nc3cn[nH]n3)cc12,2.1

**C11H14O (±0.2 kcal/mol)**

isomer,relative enthalpy (kcal/mol)
C=C/C=C(/C(=O)C#CC)C(C)C,0.0
C=C/C=C(\C(=O)C#CC)C(C)C,2.4